**Heats of reaction (calculated, isolated molecules, 298.15 K, ±0.7 kcal/mol)**

| reaction | reaction enthalpy (kcal/mol) | Gibbs energy of reaction (kcal/mol) |
| --- | --- | --- |
| C=Cc1nnc(OC)c(OC)c1OC + water, O -> COc1nnc(CCO)c(OC)c1OC | -11.1 | 1.0 |
| C=Cc1nnc(OC)c(OC)c1OC + hydrogen bromide, Br -> COc1nnc(C(C)Br)c(OC)c1OC | -17.9 | -6.9 |
| C=Cc1nnc(OC)c(OC)c1OC + methane, C -> ethylene, C=C + COc1nnc(C)c(OC)c1OC | 4.9 | 4.4 |
| C=Cc1nnc(OC)c(OC)c1OC + 1,3-butadiene, C=CC=C -> COc1nnc(C2CC=CCC2)c(OC)c1OC | -38.9 | -23.8 |
| CC(=O)NC1CCCC(Br)C1 -> CC(=O)NC1CC=CCC1 + hydrogen bromide, Br | 17.8 | 6.9 |
| CC(=O)NC1CCCC(Br)C1 + water, O -> acetic acid, CC(=O)O + NC1CCCC(Br)C1 | 5.4 | 4.3 |
| CC(=O)NC1CCCC(Br)C1 -> CC(=O)NC1C=CCCC1 + hydrogen bromide, Br | 18.3 | 7.3 |
| CC(=O)NC1CCCC(Br)C1 + chlorine, ClCl -> CC(=O)NC1CCCC(Cl)(Br)C1 + hydrogen chloride, Cl | -27.8 | -26.8 |
| C=CN1CC(OC)CC1=O + chlorine, ClCl -> C=CN1C(=O)CC(OC)C1Cl + hydrogen chloride, Cl | -31.7 | -31.0 |
| C=CN1CC(OC)CC1=O + chlorine, ClCl -> C=CN1CC(Cl)(OC)CC1=O + hydrogen chloride, Cl | -33.1 | -32.1 |
| C=CN1CC(OC)CC1=O + hydrogen bromide, Br -> COC1CC(=O)N(C(C)Br)C1 | -16.3 | -5.5 |
| C=CN1CC(OC)CC1=O + hydrogen chloride, Cl -> COC1CC(=O)N(C(C)Cl)C1 | -14.1 | -3.5 |
| C=CC(N)C(=O)OCCc1ccccc1 + bromine, BrBr -> NC(C(=O)OCCc1ccccc1)C(Br)CBr | -31.5 | -18.5 |
| C=CC(N)C(=O)OCCc1ccccc1 + hydrogen bromide, Br -> CC(Br)C(N)C(=O)OCCc1ccccc1 | -20.9 | -9.5 |
| C=CC(N)C(=O)OCCc1ccccc1 + chlorine, ClCl -> C=CC(N)C(=O)OCC(Cl)c1ccccc1 + hydrogen chloride, Cl | -28.1 | -27.3 |
| C=CC(N)C(=O)OCCc1ccccc1 + nitric acid, O[N+](=O)[O-] -> C=CC(N)C(=O)OCCc1ccccc1[N+](=O)[O-] + water, O | -29.0 | -26.8 |
| OCCNc1ccccc1 + methane, C -> ethanol, CCO + CNc1ccccc1 | 5.1 | 2.6 |
| OCCNc1ccccc1 + chlorine, ClCl -> OCC(Cl)Nc1ccccc1 + hydrogen chloride, Cl | -36.1 | -35.4 |
| OCCNc1ccccc1 + chlorine, ClCl -> OC(Cl)CNc1ccccc1 + hydrogen chloride, Cl | -35.0 | -34.2 |
| OCCNc1ccccc1 -> C=CNc1ccccc1 + water, O | 5.1 | -7.0 |
| COCOC(=O)C(N)NC(C)=O + chlorine, ClCl -> COCOC(=O)C(N)(Cl)NC(C)=O + hydrogen chloride, Cl | -34.1 | -32.8 |
| COCOC(=O)C(N)NC(C)=O + water, O -> CC(=O)NC(N)C(=O)O + COCO | -3.0 | -3.7 |
| COCOC(=O)C(N)NC(C)=O + chlorine, ClCl -> COC(Cl)OC(=O)C(N)NC(C)=O + hydrogen chloride, Cl | -32.5 | -32.0 |